**Vibrations, calculated (isolated molecules, harmonic)**

**CC(=O)O[C@@H]1CCC[C@H]1C#N, C8H11NO2**

Vibrational wavenumbers, cm⁻¹: 24, 46, 75, 81, 91, 156, 205, 239, 311, 370, 417, 493, 544, 609, 655, 712, 722, 812, 828, 885, 908, 924, 951, 982, 1006, 1054, 1072, 1074, 1092, 1110, 1181, 1217, 1240, 1277, 1289, 1299, 1312, 1342, 1358, 1364, 1398, 1417, 1480, 1486, 1488, 1496, 1519, 1803, 2290, 3067, 3074, 3078, 3084, 3113, 3116, 3125, 3133, 3141, 3142, 3184
Zero-point energy: 114.3 kcal/mol
Entropy at 298.15 K (vibrations below 60 cm^-1 counted as 60): 443.2 J/(mol K)
Rotational constants (GHz): 1.900, 0.781, 0.650

**CC(=O)O[C@@H]1CCC[C@@H]1C1CC1, C10H16O2**

Vibrational wavenumbers, cm⁻¹: 47, 50, 51, 80, 86, 118, 158, 173, 242, 287, 348, 415, 452, 492, 607, 626, 650, 707, 777, 802, 835, 838, 880, 904, 911, 927, 958, 971, 991, 1014, 1034, 1046, 1052, 1066, 1072, 1074, 1134, 1142, 1167, 1203, 1219, 1228, 1230, 1257, 1284, 1288, 1305, 1318, 1329, 1347, 1361, 1387, 1414, 1446, 1474, 1481, 1488, 1490, 1496, 1518, 1522, 1796, 3012, 3056, 3057, 3064, 3071, 3098, 3115, 3118, 3128, 3138, 3140, 3145, 3169, 3181, 3226, 3239
Zero-point energy: 154.4 kcal/mol
Entropy at 298.15 K (vibrations below 60 cm^-1 counted as 60): 470.9 J/(mol K)
Rotational constants (GHz): 1.259, 0.682, 0.532

**CC(=O)O[C@@H]1CCC[C@H]1C1CC1, C10H16O2**

Vibrational wavenumbers, cm⁻¹: 38, 44, 70, 84, 96, 141, 178, 232, 251, 301, 347, 390, 462, 490, 585, 610, 655, 705, 787, 831, 840, 863, 877, 904, 924, 927, 935, 968, 989, 1010, 1036, 1050, 1056, 1066, 1072, 1077, 1120, 1135, 1156, 1201, 1211, 1226, 1231, 1238, 1288, 1292, 1300, 1310, 1345, 1347, 1359, 1390, 1413, 1435, 1477, 1481, 1484, 1488, 1496, 1514, 1520, 1789, 3046, 3048, 3061, 3062, 3065, 3103, 3111, 3114, 3120, 3134, 3140, 3142, 3151, 3180, 3229, 3244
Zero-point energy: 154.5 kcal/mol
Entropy at 298.15 K (vibrations below 60 cm^-1 counted as 60): 463.1 J/(mol K)
Rotational constants (GHz): 1.162, 0.786, 0.540

**CC(=O)O[C@@H]1CCC[C@@H]1CO, C8H14O3**

Vibrational wavenumbers, cm⁻¹: 39, 46, 86, 95, 129, 180, 209, 233, 255, 350, 419, 420, 549, 559, 609, 624, 660, 691, 778, 852, 878, 910, 918, 962, 983, 992, 1047, 1051, 1070, 1074, 1089, 1118, 1159, 1178, 1225, 1245, 1262, 1279, 1302, 1306, 1328, 1341, 1358, 1384, 1389, 1411, 1418, 1449, 1479, 1485, 1488, 1496, 1513, 1521, 1776, 2996, 3037, 3052, 3064, 3066, 3074, 3083, 3100, 3114, 3123, 3128, 3140, 3184, 3754
Zero-point energy: 136.6 kcal/mol
Entropy at 298.15 K (vibrations below 60 cm^-1 counted as 60): 443.5 J/(mol K)
Rotational constants (GHz): 1.410, 0.974, 0.701

**CC(=O)O[C@@H]1CCC[C@@H]1N(C)C, C9H17NO2**

Vibrational wavenumbers, cm⁻¹: 47, 66, 74, 91, 126, 135, 201, 221, 246, 270, 277, 331, 359, 414, 439, 472, 543, 593, 630, 665, 695, 784, 847, 894, 914, 931, 958, 978, 1003, 1028, 1052, 1069, 1070, 1081, 1106, 1120, 1142, 1176, 1205, 1224, 1251, 1267, 1286, 1296, 1307, 1319, 1333, 1340, 1363, 1380, 1402, 1412, 1444, 1475, 1481, 1486, 1488, 1494, 1500, 1503, 1515, 1519, 1522, 1795, 2884, 2932, 2939, 3062, 3064, 3064, 3076, 3088, 3092, 3106, 3121, 3131, 3134, 3138, 3141, 3154, 3179
Zero-point energy: 161.5 kcal/mol
Entropy at 298.15 K (vibrations below 60 cm^-1 counted as 60): 470.6 J/(mol K)
Rotational constants (GHz): 1.070, 0.866, 0.614

**CC(=O)O[C@@H]1CCC[C@H]1N=[N+]=[N-], C7H11N3O2**

Vibrational wavenumbers, cm⁻¹: 19, 46, 55, 89, 96, 136, 194, 212, 281, 337, 363, 410, 505, 574, 584, 610, 637, 677, 735, 831, 877, 907, 912, 938, 954, 972, 1005, 1049, 1061, 1073, 1105, 1128, 1198, 1213, 1245, 1277, 1282, 1293, 1320, 1329, 1340, 1354, 1374, 1401, 1417, 1481, 1485, 1488, 1492, 1512, 1794, 2176, 3055, 3066, 3069, 3072, 3080, 3100, 3117, 3126, 3133, 3142, 3183
Zero-point energy: 117.2 kcal/mol
Entropy at 298.15 K (vibrations below 60 cm^-1 counted as 60): 457.6 J/(mol K)
Rotational constants (GHz): 1.148, 0.843, 0.554